## Computed conformers (isolated molecules, atoms numbered as in the SMILES, hydrogens last, machine-learned potential, ±0.004 eV)

### O/N=C/C=C(\NO)c1ccccn1

conformer: shape, relative energy (eV)
- 1: H14-O1-N2-C3 177°; N2-C3-C4-C5 -5°; C4-C5-N6-O7 -40°; C5-N6-O7-H18 77°; C4-C5-C8-C9 -20°; hydrogen bond N6-H···N13 2.12 Å; hydrogen bond O7-H···N2 1.78 Å, 0.000
- 2: H14-O1-N2-C3 -177°; N2-C3-C4-C5 6°; C4-C5-N6-O7 148°; C5-N6-O7-H18 78°; C4-C5-C8-C9 -31°; hydrogen bond N6-H···N2 1.99 Å; hydrogen bond O7-H···N13 2.11 Å, 0.004
- 3: H14-O1-N2-C3 -179°; N2-C3-C4-C5 179°; C4-C5-N6-O7 33°; C5-N6-O7-H18 -130°; C4-C5-C8-C9 25°; hydrogen bond N6-H···N13 2.09 Å, 0.044

### O/N=C\C=C(/NO)c1ccccn1

- 1: H14-O1-N2-C3 -179°; N2-C3-C4-C5 -177°; C4-C5-N6-O7 -31°; C5-N6-O7-H18 129°; C4-C5-C8-C9 -26°; hydrogen bond N6-H···N13 2.09 Å, 0.000
- 2: H14-O1-N2-C3 179°; N2-C3-C4-C5 178°; C4-C5-N6-O7 -30°; C5-N6-O7-H18 -51°; C4-C5-C8-C9 -25°; hydrogen bond N6-H···N13 2.11 Å, 0.046
- 3: H14-O1-N2-C3 -171°; N2-C3-C4-C5 -45°; C4-C5-N6-O7 -30°; C5-N6-O7-H18 96°; C4-C5-C8-C9 -28°; hydrogen bond N6-H···N13 2.13 Å; hydrogen bond O7-H···O1 2.00 Å, 0.055
- 4: H14-O1-N2-C3 179°; N2-C3-C4-C5 172°; C4-C5-N6-O7 137°; C5-N6-O7-H18 85°; C4-C5-C8-C9 -24°; hydrogen bond O7-H···N13 2.13 Å, 0.072

### C[S@](=O)CC=[N+]=[N-]

- 1: C1-S2-C4-C5 -70°; S2-C4-C5-N6 94°, 0.000
- 2: C1-S2-C4-C5 62°; S2-C4-C5-N6 -104°, 0.004
- 3: C1-S2-C4-C5 -65°; S2-C4-C5-N6 -90°, 0.029
- 4: C1-S2-C4-C5 174°; S2-C4-C5-N6 -81°, 0.029
- 5: C1-S2-C4-C5 174°; S2-C4-C5-N6 100°, 0.035

### C=C[C@H](Cc1ccccc1)C[C@@H](C=C)C(=C)C

- 1: C1-C2-C3-C4 -119°; C2-C3-C4-C5 174°; C3-C4-C5-C6 -72°; C2-C3-C11-C12 -64°; C3-C11-C12-C13 173°, 0.000
- 2: C1-C2-C3-C4 -114°; C2-C3-C4-C5 68°; C3-C4-C5-C6 -96°; C2-C3-C11-C12 -64°; C3-C11-C12-C13 180°, 0.035
- 3: C1-C2-C3-C4 -116°; C2-C3-C4-C5 66°; C3-C4-C5-C6 76°; C2-C3-C11-C12 -59°; C3-C11-C12-C13 176°, 0.040
- 4: C1-C2-C3-C4 -117°; C2-C3-C4-C5 62°; C3-C4-C5-C6 -105°; C2-C3-C11-C12 -177°; C3-C11-C12-C13 57°, 0.056
- 5: C1-C2-C3-C4 -114°; C2-C3-C4-C5 -62°; C3-C4-C5-C6 89°; C2-C3-C11-C12 -171°; C3-C11-C12-C13 64°, 0.075

### C=C[C@H](OC(=O)CC1CCC1)[N+](=O)[O-]

- 1: C1-C2-C3-O4 -2°; C2-C3-O4-C5 171°; C3-O4-C5-O6 -6°; O4-C5-C7-C8 -71°; C5-C7-C8-C9 179°, 0.000
- 2: C1-C2-C3-O4 -4°; C2-C3-O4-C5 168°; C3-O4-C5-O6 -5°; O4-C5-C7-C8 174°; C5-C7-C8-C9 -174°, 0.005
- 3: C1-C2-C3-O4 -4°; C2-C3-O4-C5 167°; C3-O4-C5-O6 -4°; O4-C5-C7-C8 -122°; C5-C7-C8-C9 174°, 0.017
- 4: C1-C2-C3-O4 -134°; C2-C3-O4-C5 170°; C3-O4-C5-O6 -3°; O4-C5-C7-C8 -177°; C5-C7-C8-C9 176°, 0.020
- 5: C1-C2-C3-O4 -4°; C2-C3-O4-C5 168°; C3-O4-C5-O6 -6°; O4-C5-C7-C8 -173°; C5-C7-C8-C9 73°, 0.033

### NC(=O)CC(=O)[C@H](O)C=O

- 1: H11-N1-C2-O3 -5°; N1-C2-C4-C5 -163°; C2-C4-C5-O6 -117°; C4-C5-C7-O8 16°; C5-C7-O8-H16 -132°; hydrogen bond O8-H···O10 2.01 Å, 0.000
- 2: H11-N1-C2-O3 -4°; N1-C2-C4-C5 -94°; C2-C4-C5-O6 -123°; C4-C5-C7-O8 -178°; C5-C7-O8-H16 0°; hydrogen bond N1-H···O10 2.10 Å; hydrogen bond O8-H···O6 1.97 Å, 0.022
- 3: H11-N1-C2-O3 8°; N1-C2-C4-C5 109°; C2-C4-C5-O6 -131°; C4-C5-C7-O8 38°; C5-C7-O8-H16 -69°; hydrogen bond O8-H···O3 1.85 Å, 0.059